# Calculated reaction enthalpies from bond strengths (isolated molecules, 298.15 K, bond dissociation enthalpies in kJ/mol, from a machine-learned potential, ±2 kJ/mol)

FC(F)(F)c1ccc(CO[SiH3])cc1 + S (hydrogen sulfide) -> FC(F)(F)c1ccc(S)cc1 + CO[SiH3]; broken C-C in FC(F)(F)c1ccc(CO[SiH3])cc1 419.1, S-H in S (hydrogen sulfide) 380.5; formed C-S in FC(F)(F)c1ccc(S)cc1 368.2, C-H in CO[SiH3] 405.1; ΔH 799.6 - 773.3 = 26.3 kJ/mol

CCC(F)C1CO1 + S (hydrogen sulfide) -> CCS + FCC1CO1 (fluoromethyloxirane); broken C-C in CCC(F)C1CO1 377.5, S-H in S (hydrogen sulfide) 380.5; formed C-S in CCS 310.7, C-H in FCC1CO1 (fluoromethyloxirane) 409.0; ΔH 758.0 - 719.7 = 38.3 kJ/mol

O=NCCCC(=O)O + O (water) -> O=NCCO + CC(=O)O (acetic acid); broken C-C in O=NCCCC(=O)O 355.0, O-H in O (water) 496.4; formed C-O in O=NCCO 391.2, C-H in CC(=O)O (acetic acid) 412.6; ΔH 851.4 - 803.8 = 47.6 kJ/mol